Calculated forces (kJ/mol/Å, ±0.9) and positions (Å), distorted molecules. Atoms in the order of the SMILES, hydrogens last

# C=C[C@H](CCl)S/C=C\c1ccc(OC)cc1

Energy above the relaxed shape: 944.5 kJ/mol

| atom | Fx (kJ/mol/Å) | Fy (kJ/mol/Å) | Fz (kJ/mol/Å) | x (Å) | y (Å) | z (Å) |
| --- | --- | --- | --- | --- | --- | --- |
| C1 | -104.5 | -255.6 | -2064.0 | 1.450 | -3.719 | -3.082 |
| C2 | 265.5 | 546.1 | 1788.1 | 1.379 | -3.607 | -1.957 |
| C3 | 99.1 | -31.4 | 173.6 | 2.103 | -2.425 | -1.267 |
| C4 | -309.2 | -48.8 | 160.4 | 3.287 | -2.778 | -0.292 |
| Cl5 | 220.9 | -137.1 | -147.3 | 4.562 | -3.474 | -1.107 |
| S6 | 49.3 | -89.8 | 26.4 | 1.018 | -1.393 | -0.232 |
| C7 | -249.9 | 384.8 | -176.3 | -0.082 | -0.999 | -1.467 |
| C8 | 195.8 | -456.6 | -223.7 | -0.892 | 0.213 | -1.470 |
| C9 | 383.8 | -987.7 | 59.9 | -1.190 | 1.134 | -0.390 |
| C10 | -243.0 | 606.3 | 241.0 | -0.945 | 0.614 | 0.913 |
| C11 | -15.7 | 191.7 | -66.9 | -1.324 | 1.565 | 1.963 |
| C12 | 350.6 | -1679.8 | -1836.7 | -1.859 | 2.951 | 1.735 |
| O13 | -341.8 | 1557.4 | 1677.3 | -2.003 | 3.853 | 2.337 |
| C14 | 57.6 | -25.1 | -235.5 | -1.933 | 3.619 | 3.949 |
| C15 | 178.6 | -730.7 | 22.9 | -2.015 | 3.320 | 0.254 |
| C16 | -419.6 | 1195.3 | 580.8 | -1.684 | 2.168 | -0.862 |
| H17 | 40.3 | 40.8 | 93.4 | 1.798 | -3.060 | -3.885 |
| H18 | 43.0 | -60.4 | 36.0 | 0.867 | -4.468 | -3.628 |
| H19 | -168.1 | -229.0 | 179.5 | 1.155 | -4.266 | -1.228 |
| H20 | -45.4 | 47.8 | -125.4 | 2.677 | -1.780 | -1.899 |
| H21 | 1.5 | 89.7 | 17.1 | 3.653 | -1.899 | 0.184 |
| H22 | 5.4 | 26.9 | -71.3 | 2.969 | -3.439 | 0.550 |
| H23 | -22.9 | 59.9 | 118.2 | 0.025 | -1.549 | -2.441 |
| H24 | 39.8 | -25.5 | 135.1 | -1.347 | 0.417 | -2.487 |
| H25 | 57.2 | -152.6 | -9.5 | -0.606 | -0.310 | 1.232 |
| H26 | 37.3 | -177.7 | 25.7 | -1.100 | 1.633 | 3.018 |
| H27 | -63.4 | 112.3 | 23.8 | -2.183 | 4.530 | 4.399 |
| H28 | -70.6 | -0.5 | -53.9 | -2.446 | 2.746 | 4.325 |
| H29 | 132.1 | -6.4 | 41.3 | -0.903 | 3.431 | 4.039 |
| H30 | -85.6 | 231.7 | -62.1 | -2.380 | 4.231 | -0.016 |
| H31 | -17.8 | 3.9 | -328.3 | -1.884 | 2.662 | -1.717 |

# CC(=O)C[C@H](C#N)CC#N

Energy above the relaxed shape: 336.3 kJ/mol

| atom | Fx (kJ/mol/Å) | Fy (kJ/mol/Å) | Fz (kJ/mol/Å) | x (Å) | y (Å) | z (Å) |
| --- | --- | --- | --- | --- | --- | --- |
| C1 | -96.8 | -366.2 | 133.8 | 0.494 | -1.862 | -1.740 |
| C2 | -36.8 | -234.4 | 40.7 | -0.430 | -1.180 | -0.797 |
| O3 | 177.4 | 131.3 | -158.0 | -1.275 | -1.738 | -0.069 |
| C4 | 134.8 | 343.9 | 500.2 | -0.079 | 0.194 | -0.849 |
| C5 | -430.4 | -274.6 | -122.5 | -0.669 | 0.976 | 0.438 |
| C6 | 31.9 | 103.2 | 14.5 | -0.585 | 2.378 | 0.310 |
| N7 | 7.6 | 38.2 | -5.1 | -0.561 | 3.525 | 0.184 |
| C8 | 172.0 | 1103.0 | -290.8 | -0.327 | 0.367 | 1.885 |
| C9 | 1328.6 | -63.9 | 195.1 | 1.026 | 0.602 | 1.904 |
| N10 | -941.5 | 4.2 | -98.7 | 2.313 | 0.631 | 2.007 |
| H11 | -7.8 | -70.7 | -13.9 | 0.122 | -2.873 | -1.774 |
| H12 | 64.0 | 50.8 | 74.1 | 1.504 | -2.001 | -1.422 |
| H13 | -24.4 | 151.5 | -210.7 | 0.541 | -1.605 | -2.732 |
| H14 | -124.1 | 105.4 | -188.7 | -0.282 | 0.647 | -1.750 |
| H15 | -59.7 | -81.0 | 15.3 | 1.026 | 0.385 | -0.812 |
| H16 | 229.4 | 59.0 | 11.7 | -1.849 | 0.736 | 0.355 |
| H17 | -330.7 | -1037.0 | 38.9 | -0.623 | -0.480 | 1.889 |
| H18 | -93.5 | 37.2 | 64.0 | -0.741 | 1.009 | 2.620 |